## Deprotonation enthalpies, computed (isolated molecules, 298.15 K, ±0.5 kcal/mol)

### CSC1CCN(OC(C)=O)CC1

{"ion_formed": "[CH2-]C(=O)ON1CCC(SC)CC1", "atom": "C", "deprotonation_enthalpy_kcal_per_mol": 367.6}

### CCc1c(C=O)ncnc1COc1cccc(O)c1

{"ion_formed": "CCc1c(C=O)ncnc1COc1cccc([O-])c1", "atom": "O", "deprotonation_enthalpy_kcal_per_mol": 342.4}

### CCc1cc(CN)ccn1

{"ion_formed": "CCc1cc(C[NH-])ccn1", "atom": "N", "deprotonation_enthalpy_kcal_per_mol": 385.9}

### CC(=O)NC(CP(C)C)C(=O)O

{"ion_formed": "CC(=O)NC(CP(C)C)C(=O)[O-]", "atom": "O", "deprotonation_enthalpy_kcal_per_mol": 328.9}
{"ion_formed": "CC(=O)[N-]C(CP(C)C)C(=O)O", "atom": "N", "deprotonation_enthalpy_kcal_per_mol": 337.8}
{"ion_formed": "CC(=O)N[C-](CP(C)C)C(=O)O", "atom": "C", "deprotonation_enthalpy_kcal_per_mol": 355.2}

### CS(=O)(=O)c1c[nH]c(C(N)=O)n1

{"ion_formed": "CS(=O)(=O)c1c[n-]c(C(N)=O)n1", "atom": "N", "deprotonation_enthalpy_kcal_per_mol": 326.6}
{"ion_formed": "CS(=O)(=O)c1c[nH]c(C([NH-])=O)n1", "atom": "N", "deprotonation_enthalpy_kcal_per_mol": 345.3}
{"ion_formed": "[CH2-]S(=O)(=O)c1c[nH]c(C(N)=O)n1", "atom": "C", "deprotonation_enthalpy_kcal_per_mol": 362.6}

### Oc1cnn(Cn2ccnc2)n1

{"ion_formed": "[O-]c1cnn(Cn2ccnc2)n1", "atom": "O", "deprotonation_enthalpy_kcal_per_mol": 337.1}